**Calculated geometry and vibrations of C[S@](=O)C1=C[C@@H]1CCO, C6H10O2S (isolated molecules, Å, at the energy minimum)**

Harmonic vibrations (cm^-1): 86, 107, 142, 153, 174, 232, 243, 313, 327, 371, 434, 492, 525, 562, 658, 699, 741, 856, 874, 906, 961, 969, 995, 1013, 1066, 1080, 1114, 1122, 1207, 1223, 1278, 1334, 1344, 1393, 1414, 1447, 1456, 1479, 1484, 1524, 1738, 3010, 3026, 3040, 3062, 3078, 3091, 3151, 3160, 3279, 3640
Zero-point energy: 401.2 kJ/mol
Entropy at 298.15 K (vibrations below 60 cm^-1 counted as 60): 407.7 J/(mol K)
Rotational constants (GHz): 1.895, 1.209, 0.920

19
C6H10O2S
C -0.439 1.857 -1.816
S 0.889 1.957 -0.616
O 1.887 0.921 -1.007
C -0.015 1.241 0.705
C -0.233 1.164 1.983
C -0.630 -0.050 1.174
C 0.204 -1.309 1.189
C 0.042 -2.114 -0.096
O 0.221 -1.345 -1.268
H -1.255 2.498 -1.487
H -0.033 2.212 -2.759
H -0.745 0.815 -1.889
H -0.139 1.591 2.964
H -1.687 -0.206 0.972
H 1.253 -1.033 1.320
H -0.075 -1.947 2.031
H -0.971 -2.515 -0.154
H 0.730 -2.965 -0.078
H 0.998 -0.772 -1.169